**Conformers of NS(=O)(=O)[C@@]12CCC[C@@H]1C[C@H]2B(O)O (computed, isolated molecules, atoms numbered as in the SMILES, hydrogens last, machine-learned potential, ±0.4 kJ/mol)**

{"conformer": "1", "shape": "H15-N1-S2-O3 175°; N1-S2-C5-C6 58°; C10-C11-B12-O13 171°; C11-B12-O13-H27 179°; C11-B12-O14-H28 10°; hydrogen bond N1-H···O13 2.05 Å", "delta_e_kj_per_mol": 0.00}
{"conformer": "2", "shape": "H15-N1-S2-O3 -1°; N1-S2-C5-C6 -60°; C10-C11-B12-O13 -106°; C11-B12-O13-H27 176°; C11-B12-O14-H28 10°; hydrogen bond O14-H···O4 1.84 Å", "delta_e_kj_per_mol": 5.90}
{"conformer": "3", "shape": "H15-N1-S2-O3 175°; N1-S2-C5-C6 58°; C10-C11-B12-O13 174°; C11-B12-O13-H27 -179°; C11-B12-O14-H28 179°; hydrogen bond N1-H···O13 2.10 Å", "delta_e_kj_per_mol": 10.57}
{"conformer": "4", "shape": "H15-N1-S2-O3 0°; N1-S2-C5-C6 -59°; C10-C11-B12-O13 154°; C11-B12-O13-H27 -15°; C11-B12-O14-H28 7°; hydrogen bond O13-H···O3 2.02 Å", "delta_e_kj_per_mol": 14.84}
{"conformer": "5", "shape": "H15-N1-S2-O3 -176°; N1-S2-C5-C6 -71°; C10-C11-B12-O13 179°; C11-B12-O13-H27 -174°; C11-B12-O14-H28 180°", "delta_e_kj_per_mol": 31.01}